Electron affinities of radicals, calculated (gas phase, 298.15 K, from a machine-learned potential, ±0.02 eV):

radical,anion,electron affinity (eV)
CN(C)C(C)(C)CC[NH],CN(C)C(C)(C)CC[NH-],0.825
[CH2]C(=O)CSCCO,[CH2-]C(=O)CSCCO,2.563
CC(=O)[CH]SCCO,CC(=O)[CH-]SCCO,2.436
CC(=O)CSCC[O],CC(=O)CSCC[O-],2.613